**Conformers, calculated (isolated molecules, atoms numbered as in the SMILES, hydrogens last, from a machine-learned potential, ±0.4 kJ/mol)**

CC(=O)Nc1nccc(N)n1:

conformer: shape, energy above the lowest (kJ/mol)
1: C1-C2-N4-C5 1°; C2-N4-C5-N6 -1°; C8-C9-N10-H18 19°, 0.00
2: C1-C2-N4-C5 -1°; C2-N4-C5-N6 -180°; C8-C9-N10-H18 19°, 1.50
3: C1-C2-N4-C5 179°; C2-N4-C5-N6 175°; C8-C9-N10-H18 168°, 14.59
4: C1-C2-N4-C5 -179°; C2-N4-C5-N6 9°; C8-C9-N10-H18 22°, 19.87

19
CC(=O)Nc1nccc(N)n1 conformer 1, 0.00 kJ/mol
C 1.71 -0.92 -2.42
C 2.09 0.35 -1.71
O 3.04 1.03 -2.04
N 1.32 0.79 -0.64
C 0.21 0.28 -0.00
N -0.34 -0.84 -0.44
C -1.42 -1.24 0.26
C -1.93 -0.56 1.33
C -1.26 0.62 1.69
N -1.70 1.41 2.71
N -0.19 1.04 1.03
H 2.44 -1.07 -3.20
H 0.71 -0.84 -2.83
H 1.70 -1.75 -1.73
H 1.67 1.65 -0.24
H -1.88 -2.16 -0.08
H -2.80 -0.91 1.87
H -2.32 1.01 3.40
H -1.06 2.12 3.03

19
CC(=O)Nc1nccc(N)n1 conformer 2, 1.50 kJ/mol
C -2.60 0.34 -0.69
C -2.35 -1.12 -0.45
O -3.22 -1.96 -0.58
N -1.09 -1.55 -0.06
C 0.10 -0.89 0.16
N 1.09 -1.72 0.53
C 2.27 -1.12 0.75
C 2.47 0.24 0.62
C 1.35 0.99 0.23
N 1.40 2.35 0.11
N 0.17 0.42 -0.00
H -2.39 0.91 0.21
H -3.65 0.44 -0.98
H -1.95 0.72 -1.47
H -1.03 -2.55 0.08
H 3.08 -1.77 1.05
H 3.43 0.70 0.82
H 2.30 2.79 0.01
H 0.63 2.78 -0.36

19
CC(=O)Nc1nccc(N)n1 conformer 3, 14.59 kJ/mol
C 1.60 -3.22 0.62
C 1.37 -1.83 0.08
O 2.18 -1.25 -0.60
N 0.15 -1.31 0.47
C -0.43 -0.08 0.21
N -1.67 0.02 0.69
C -2.27 1.20 0.45
C -1.67 2.23 -0.23
C -0.36 2.00 -0.67
N 0.34 2.92 -1.39
N 0.27 0.84 -0.45
H 0.72 -3.85 0.50
H 1.84 -3.17 1.68
H 2.44 -3.67 0.08
H -0.46 -1.91 1.00
H -3.28 1.30 0.83
H -2.18 3.16 -0.42
H 1.32 2.73 -1.50
H 0.06 3.88 -1.36

19
CC(=O)Nc1nccc(N)n1 conformer 4, 19.87 kJ/mol
C 3.05 1.27 -1.66
C 1.56 1.01 -1.67
O 0.85 1.29 -2.60
N 1.12 0.40 -0.50
C -0.15 -0.01 -0.13
N -1.13 -0.00 -1.01
C -2.31 -0.42 -0.54
C -2.52 -0.83 0.76
C -1.39 -0.81 1.60
N -1.47 -1.16 2.91
N -0.20 -0.40 1.15
H 3.37 1.72 -0.72
H 3.28 1.93 -2.48
H 3.58 0.33 -1.79
H 1.80 0.29 0.24
H -3.13 -0.41 -1.25
H -3.48 -1.15 1.11
H -2.24 -1.73 3.20
H -0.59 -1.32 3.38

C[Si](C)(CCl)c1sc(CNC(=O)CC=O)nc1NN:

1: C1-Si2-C4-Cl5 -178°; C1-Si2-C6-S7 -11°; S7-C8-C9-N10 71°; C8-C9-N10-C11 -82°; C9-N10-C11-O12 -3°; hydrogen bond N10-H···O15 1.95 Å, 0.00
2: C1-Si2-C4-Cl5 -61°; C1-Si2-C6-S7 -107°; S7-C8-C9-N10 171°; C8-C9-N10-C11 -70°; C9-N10-C11-O12 -28°, 4.18
3: C1-Si2-C4-Cl5 -64°; C1-Si2-C6-S7 5°; S7-C8-C9-N10 -169°; C8-C9-N10-C11 174°; C9-N10-C11-O12 0°, 4.51
4: C1-Si2-C4-Cl5 -179°; C1-Si2-C6-S7 12°; S7-C8-C9-N10 175°; C8-C9-N10-C11 -175°; C9-N10-C11-O12 0°, 5.33
5: C1-Si2-C4-Cl5 -60°; C1-Si2-C6-S7 -6°; S7-C8-C9-N10 98°; C8-C9-N10-C11 -92°; C9-N10-C11-O12 -8°, 6.97